Conformers (computed, gas phase, atoms numbered as in the SMILES, hydrogens last, from a machine-learned potential, ±0.1 kcal/mol)

**CC(=O)CCc1cccc([N+](=O)[O-])c1**

conformer	shape	energy above the lowest (kcal/mol)
1	C1-C2-C4-C5 162°; C2-C4-C5-C6 -72°; C4-C5-C6-C7 97°; C9-C10-N11-O12 179°	0.00
2	C1-C2-C4-C5 163°; C2-C4-C5-C6 -71°; C4-C5-C6-C7 -80°; C9-C10-N11-O12 4°	0.77
3	C1-C2-C4-C5 -178°; C2-C4-C5-C6 -179°; C4-C5-C6-C7 92°; C9-C10-N11-O12 -178°	0.90
4	C1-C2-C4-C5 174°; C2-C4-C5-C6 178°; C4-C5-C6-C7 -99°; C9-C10-N11-O12 -1°	0.90

**CC(=O)NCCc1cccc(-c2ccccc2)c1**

conformer	shape	energy above the lowest (kcal/mol)
1	C1-C2-N4-C5 171°; C2-N4-C5-C6 -113°; N4-C5-C6-C7 52°; C5-C6-C7-C8 -135°; C10-C11-C12-C13 -37°	0.00
2	C1-C2-N4-C5 171°; C2-N4-C5-C6 -72°; N4-C5-C6-C7 -56°; C5-C6-C7-C8 -81°; C10-C11-C12-C13 -140°	0.08
3	C1-C2-N4-C5 173°; C2-N4-C5-C6 -75°; N4-C5-C6-C7 -56°; C5-C6-C7-C8 -83°; C10-C11-C12-C13 -39°	0.10
4	C1-C2-N4-C5 -172°; C2-N4-C5-C6 76°; N4-C5-C6-C7 58°; C5-C6-C7-C8 -97°; C10-C11-C12-C13 -141°	0.40
5	C1-C2-N4-C5 -174°; C2-N4-C5-C6 75°; N4-C5-C6-C7 58°; C5-C6-C7-C8 -96°; C10-C11-C12-C13 -141°	0.40

**CC(=O)NCCc1cccc(C(=O)O)c1**

conformer	shape	energy above the lowest (kcal/mol)
1	C1-C2-N4-C5 174°; C2-N4-C5-C6 -72°; N4-C5-C6-C7 -57°; C5-C6-C7-C8 98°; C10-C11-C12-O13 -179°	0.00
2	C1-C2-N4-C5 174°; C2-N4-C5-C6 -74°; N4-C5-C6-C7 -57°; C5-C6-C7-C8 -83°; C10-C11-C12-O13 -1°	0.04
3	C1-C2-N4-C5 174°; C2-N4-C5-C6 -73°; N4-C5-C6-C7 -57°; C5-C6-C7-C8 99°; C10-C11-C12-O13 -1°	0.10
4	C1-C2-N4-C5 -177°; C2-N4-C5-C6 76°; N4-C5-C6-C7 59°; C5-C6-C7-C8 -98°; C10-C11-C12-O13 0°	0.14
5	C1-C2-N4-C5 178°; C2-N4-C5-C6 -78°; N4-C5-C6-C7 175°; C5-C6-C7-C8 -84°; C10-C11-C12-O13 -180°	0.49

**CC(=O)NCCc1cccc(C(C)=O)c1**

conformer	shape	energy above the lowest (kcal/mol)
1	C1-C2-N4-C5 175°; C2-N4-C5-C6 -114°; N4-C5-C6-C7 54°; C5-C6-C7-C8 -143°; C10-C11-C12-C13 179°	0.00
2	C1-C2-N4-C5 174°; C2-N4-C5-C6 -71°; N4-C5-C6-C7 -55°; C5-C6-C7-C8 -81°; C10-C11-C12-C13 -179°	0.26
3	C1-C2-N4-C5 -173°; C2-N4-C5-C6 75°; N4-C5-C6-C7 60°; C5-C6-C7-C8 90°; C10-C11-C12-C13 7°	0.32
4	C1-C2-N4-C5 -173°; C2-N4-C5-C6 74°; N4-C5-C6-C7 58°; C5-C6-C7-C8 -98°; C10-C11-C12-C13 -179°	0.62
5	C1-C2-N4-C5 177°; C2-N4-C5-C6 -78°; N4-C5-C6-C7 175°; C5-C6-C7-C8 -83°; C10-C11-C12-C13 0°	0.78

**CC(=O)NCCc1cccc(C(F)(F)F)c1**

conformer	shape	energy above the lowest (kcal/mol)
1	C1-C2-N4-C5 172°; C2-N4-C5-C6 -71°; N4-C5-C6-C7 -57°; C5-C6-C7-C8 -84°; C10-C11-C12-F13 -106°	0.00
2	C1-C2-N4-C5 -174°; C2-N4-C5-C6 72°; N4-C5-C6-C7 58°; C5-C6-C7-C8 -96°; C10-C11-C12-F13 24°	0.24
3	C1-C2-N4-C5 -174°; C2-N4-C5-C6 69°; N4-C5-C6-C7 54°; C5-C6-C7-C8 -99°; C10-C11-C12-F13 -165°	0.28
4	C1-C2-N4-C5 178°; C2-N4-C5-C6 -78°; N4-C5-C6-C7 174°; C5-C6-C7-C8 -81°; C10-C11-C12-F13 -94°	0.73
5	C1-C2-N4-C5 178°; C2-N4-C5-C6 -77°; N4-C5-C6-C7 176°; C5-C6-C7-C8 96°; C10-C11-C12-F13 -142°	1.14

**CC(=O)NCCc1cccc(C)c1**

conformer	shape	energy above the lowest (kcal/mol)
1	C1-C2-N4-C5 171°; C2-N4-C5-C6 -75°; N4-C5-C6-C7 -58°; C5-C6-C7-C8 -79°	0.00
2	C1-C2-N4-C5 -175°; C2-N4-C5-C6 79°; N4-C5-C6-C7 59°; C5-C6-C7-C8 80°	0.04
3	C1-C2-N4-C5 -176°; C2-N4-C5-C6 78°; N4-C5-C6-C7 61°; C5-C6-C7-C8 -96°	0.09
4	C1-C2-N4-C5 -172°; C2-N4-C5-C6 78°; N4-C5-C6-C7 57°; C5-C6-C7-C8 -100°	0.11
5	C1-C2-N4-C5 -170°; C2-N4-C5-C6 72°; N4-C5-C6-C7 56°; C5-C6-C7-C8 -97°	0.14